**Computed geometry (gas phase, Å, at the energy minimum)**

**O=C1C[C@H](O)CCN1S, C5H9NO2S**

18
O=C1C[C@H](O)CCN1S
H -0.466 -1.080 -1.812
O 2.408 1.194 -0.068
H -2.775 -1.818 1.148
C -0.723 -0.528 1.176
H 3.034 0.881 0.588
C -0.803 -0.171 -1.306
C 0.342 0.809 -1.150
H -0.028 1.784 -0.827
H -1.593 0.270 -1.914
C 0.608 0.193 1.220
O -1.195 -1.042 2.181
H 0.418 1.205 1.585
H 0.841 0.937 -2.109
C 1.316 0.292 -0.119
H 1.665 -0.702 -0.426
H 1.214 -0.318 1.967
N -1.383 -0.531 -0.015
S -2.880 -1.374 -0.117

Rotational constants (GHz): 2.831, 0.932, 0.722

**C/C=C/N(C)CC(F)(F)F, C6H10F3N**

20
C/C=C/N(C)CC(F)(F)F
C 1.746 0.095 -0.510
H -1.926 1.408 -0.087
C 2.943 0.990 -0.410
H 1.923 -0.961 -0.666
C 0.495 0.562 -0.424
C -1.858 0.329 0.053
H 0.059 -1.802 -1.639
H 0.326 1.617 -0.244
H 3.608 0.674 0.395
F -0.921 0.647 2.207
H -2.744 -0.128 -0.386
F -1.921 -1.224 1.844
H 3.527 0.984 -1.331
H -0.109 -2.095 0.101
H 2.643 2.018 -0.212
F -3.071 0.590 2.047
H -1.548 -2.020 -0.931
C -1.936 0.082 1.550
N -0.678 -0.168 -0.591
C -0.559 -1.599 -0.765

Rotational constants (GHz): 2.321, 0.749, 0.664

**C=C(c1ccc(N)cc1)[C@H]1CO1, C10H11NO**

23
C=C(c1ccc(N)cc1)[C@H]1CO1
C -0.397 -2.578 0.829
C 1.711 1.213 1.369
N 2.348 3.338 0.387
H 1.007 -0.630 2.177
H 0.612 2.636 -1.497
C 1.613 2.153 0.339
C -2.329 -1.934 -1.710
H 2.491 3.773 -0.509
C 0.931 0.069 1.355
H -0.756 0.603 -1.521
C -0.070 0.766 -0.700
H 0.574 -2.685 1.290
C 0.032 -0.187 0.316
H -3.064 -1.514 -2.386
O -2.866 -2.508 -0.518
H -1.052 -3.435 0.799
C -0.783 -1.417 0.287
H 2.389 1.395 2.193
C 0.708 1.915 -0.695
H -1.518 -2.495 -2.157
H -2.690 -0.436 -0.154
C -2.101 -1.314 -0.399
H 3.209 3.273 0.904

Rotational constants (GHz): 2.655, 0.486, 0.422

**COC/C(=N/Cc1cccs1)OC, C9H13NO2S**

26
COC/C(=N/Cc1cccs1)OC
C 2.500 0.804 -1.481
H 0.474 -1.760 0.513
H 3.031 1.590 -0.954
N -0.997 0.115 -1.231
C -2.091 0.851 3.134
H -0.145 -1.854 -2.401
C 0.741 -1.292 -2.100
H -3.476 0.935 1.404
C -0.742 0.949 3.315
H 2.575 0.977 -2.554
H 2.917 -0.166 -1.226
C -1.393 1.183 0.936
C -1.426 1.339 -0.555
C 0.846 -2.562 -0.128
H 1.540 -3.182 0.432
H -0.188 0.885 4.236
O 1.142 0.909 -1.049
C -2.460 0.985 1.767
H -0.002 -3.167 -0.459
H 1.342 -1.072 -2.981
O 1.563 -2.053 -1.240
H -0.826 2.198 -0.860
S 0.080 1.202 1.833
H -2.790 0.689 3.939
H -2.460 1.523 -0.841
C 0.245 -0.025 -1.449

Rotational constants (GHz): 1.196, 0.445, 0.434

**COC/C(=N\Cc1cccs1)OC, C9H13NO2S**

26
COC/C(=N\Cc1cccs1)OC
H -0.208 -1.793 0.971
C -1.173 -1.413 -1.337
O -1.897 -0.683 -0.379
C -0.520 0.367 2.522
C 0.507 0.057 1.676
C 0.737 2.305 2.682
H -1.346 -0.304 2.703
H -1.096 2.087 3.798
C -0.388 1.658 3.106
H 2.675 -1.200 -2.532
C 0.294 -1.023 -1.402
O 0.651 -0.765 -2.677
N 1.133 -0.922 -0.460
H -1.597 -1.283 -2.337
H -1.257 -2.463 -1.058
H -2.554 1.170 0.078
H -0.948 1.144 -0.672
C -1.946 0.698 -0.687
H 2.251 0.501 -2.310
H 1.514 -1.791 1.363
C 0.713 -1.211 0.904
S 1.636 1.353 1.576
C 2.017 -0.402 -2.869
H 2.124 -0.237 -3.936
H 1.077 3.291 2.948
H -2.400 0.858 -1.670

Rotational constants (GHz): 1.120, 0.504, 0.413

**C#C[C@H]1CC[C@H]([N+](=O)[O-])C1, C7H9NO2**

19
C#C[C@H]1CC[C@H]([N+](=O)[O-])C1
H 0.408 -1.521 1.806
H 1.130 1.048 1.757
C 0.396 1.122 -0.295
C -0.943 0.794 1.767
O 0.225 -0.025 -3.460
C 0.364 0.575 1.144
C 0.643 -0.920 0.931
H -2.985 1.128 2.695
N 0.695 -0.235 -2.353
H 1.696 -1.048 0.684
H 0.112 -2.147 -0.813
H 1.434 1.283 -0.581
H -0.150 2.054 -0.407
H -1.254 -1.425 0.038
C -2.032 0.967 2.254
C -0.191 -0.006 -1.164
H -1.157 0.238 -1.591
O 1.835 -0.618 -2.135
C -0.225 -1.263 -0.277

Rotational constants (GHz): 3.118, 0.830, 0.777